Calculated bonds broken and formed (gas phase, 298.15 K, bond dissociation enthalpies in kcal/mol, ±0.5 kcal/mol):

N#CC(F)CC(=O)O + CCl -> COC(=O)CC(F)C#N + Cl
Broken: O-H in N#CC(F)CC(=O)O 112.0, C-Cl in CCl 83.6
Formed: O-C in COC(=O)CC(F)C#N 90.6, H-Cl in Cl 103.0
ΔH = 195.6 - 193.6 = 2.0 kcal/mol

N#CC(F)CCl + ClCl -> N#CC(F)C(Cl)Cl + Cl
Broken: C-H in N#CC(F)CCl 98.1, Cl-Cl in ClCl 57.8
Formed: C-Cl in N#CC(F)C(Cl)Cl 77.0, H-Cl in Cl 103.0
ΔH = 155.9 - 180.0 = -24.1 kcal/mol

N#CC(N)CC(=O)O + Cl -> O=C(O)Cl + CC(N)C#N
Broken: C-C in N#CC(N)CC(=O)O 93.9, Cl-H in Cl 103.0
Formed: C-Cl in O=C(O)Cl 84.1, C-H in CC(N)C#N 103.4
ΔH = 196.9 - 187.5 = 9.4 kcal/mol

N#CC(N)CCCl + OO -> OCCCl + N#CC(N)O
Broken: C-C in N#CC(N)CCCl 74.2, O-O in OO 50.1
Formed: C-O in OCCCl 94.9, C-O in N#CC(N)O 80.5
ΔH = 124.3 - 175.4 = -51.1 kcal/mol